## Geometry (calculated, gas phase, Å, at the energy minimum)

### C#Cc1ccc2cccnc2c1, C11H7N

Rotational constants (GHz): 2.741, 0.623, 0.507

19
C#Cc1ccc2cccnc2c1
H 2.575 2.677 1.557
H 0.105 -5.364 -1.378
H 0.496 3.990 1.210
C 1.699 2.194 1.141
H -2.257 -1.668 -1.192
C -1.574 0.217 -0.467
N 1.825 0.920 0.852
H -2.512 0.725 -0.646
H 1.807 -1.571 0.193
C -0.579 2.318 0.416
C 0.861 -1.085 0.006
C -0.493 0.947 0.086
C 0.517 2.944 0.944
H -1.506 2.851 0.247
C -1.435 -1.109 -0.769
C 0.014 -4.334 -1.136
C -0.202 -1.776 -0.532
C -0.079 -3.163 -0.858
C 0.737 0.287 0.324

### CC(=O)COC(=S)CC(F)F, C6H8F2O2S

Rotational constants (GHz): 2.255, 0.442, 0.430

19
CC(=O)COC(=S)CC(F)F
C -2.170 2.284 1.068
H -1.181 1.009 2.440
O 0.573 0.688 -0.068
H 2.296 -3.464 -0.860
H -0.122 2.178 1.619
O 1.682 -1.627 0.808
H 2.239 -2.335 -2.243
S -1.604 -0.798 0.087
H -3.050 1.669 0.892
H 0.300 -0.435 -1.785
C 1.509 -1.542 -0.381
F -2.462 3.200 2.025
C 1.729 -2.675 -1.342
F -1.895 2.970 -0.072
C -0.616 0.439 0.474
H 1.919 0.243 -1.486
C -0.956 1.492 1.491
C 1.057 -0.238 -1.026
H 0.752 -3.059 -1.642